Reaction energies (calculated, gas phase, 298.15 K, from a machine-learned potential, ±0.7 kcal/mol)

{"reaction": "CCc1cscc1SC + nitric acid, O[N+](=O)[O-] -> CCc1c(SC)csc1[N+](=O)[O-] + water, O", "type": "nitration of the aromatic ring with nitric acid", "reaction_enthalpy_kcal_per_mol": -26.7, "delta_g_kcal_per_mol": -25.1}
{"reaction": "CCc1cscc1SC + chlorine, ClCl -> CCc1csc(Cl)c1SC + hydrogen chloride, Cl", "type": "chlorination of the aromatic ring", "reaction_enthalpy_kcal_per_mol": -25.7, "delta_g_kcal_per_mol": -25.2}
{"reaction": "CCc1cscc1SC + chlorine, ClCl -> CSc1cscc1CCCl + hydrogen chloride, Cl", "type": "chlorination of a saturated carbon", "reaction_enthalpy_kcal_per_mol": -29.1, "delta_g_kcal_per_mol": -28.6}
{"reaction": "CCc1cscc1SC + chlorine, ClCl -> CCc1c(SC)csc1Cl + hydrogen chloride, Cl", "type": "chlorination of the aromatic ring", "reaction_enthalpy_kcal_per_mol": -26.4, "delta_g_kcal_per_mol": -26.1}
{"reaction": "CCc1cscc1SC + nitric acid, O[N+](=O)[O-] -> CCc1csc([N+](=O)[O-])c1SC + water, O", "type": "nitration of the aromatic ring with nitric acid", "reaction_enthalpy_kcal_per_mol": -24.4, "delta_g_kcal_per_mol": -22.5}
{"reaction": "CCc1cscc1SC + chlorine, ClCl -> CSc1cscc1C(C)Cl + hydrogen chloride, Cl", "type": "chlorination of a saturated carbon", "reaction_enthalpy_kcal_per_mol": -30.4, "delta_g_kcal_per_mol": -29.5}
{"reaction": "CCc1cscc1SC + methane, C -> ethane, CC + CSc1cscc1C", "type": "exchange of groups with methane", "reaction_enthalpy_kcal_per_mol": 2.5, "delta_g_kcal_per_mol": 1.4}
{"reaction": "CCc1cscc1SC + hydrogen peroxide, OO -> CCc1cscc1S(C)=O + water, O", "type": "oxidation of the sulfur atom with hydrogen peroxide", "reaction_enthalpy_kcal_per_mol": -49.9, "delta_g_kcal_per_mol": -48.3}
{"reaction": "CCc1cscc1[N+](=O)[O-] + chlorine, ClCl -> O=[N+]([O-])c1cscc1CCCl + hydrogen chloride, Cl", "type": "chlorination of a saturated carbon", "reaction_enthalpy_kcal_per_mol": -28.9, "delta_g_kcal_per_mol": -28.3}
{"reaction": "CCc1cscc1[N+](=O)[O-] + 3 hydrogen, [H][H] -> CCc1cscc1N + 2 water, O", "type": "reduction of the nitro group with hydrogen", "reaction_enthalpy_kcal_per_mol": -108.7, "delta_g_kcal_per_mol": -105.9}
{"reaction": "CCc1cscc1[N+](=O)[O-] + nitric acid, O[N+](=O)[O-] -> CCc1c([N+](=O)[O-])csc1[N+](=O)[O-] + water, O", "type": "nitration of the aromatic ring with nitric acid", "reaction_enthalpy_kcal_per_mol": -23.4, "delta_g_kcal_per_mol": -22.1}
{"reaction": "CCc1cscc1[N+](=O)[O-] + methane, C -> ethane, CC + Cc1cscc1[N+](=O)[O-]", "type": "exchange of groups with methane", "reaction_enthalpy_kcal_per_mol": 2.4, "delta_g_kcal_per_mol": 1.2}
{"reaction": "CCc1cscc1[N+](=O)[O-] + chlorine, ClCl -> CCc1csc(Cl)c1[N+](=O)[O-] + hydrogen chloride, Cl", "type": "chlorination of the aromatic ring", "reaction_enthalpy_kcal_per_mol": -21.1, "delta_g_kcal_per_mol": -20.9}
{"reaction": "CCc1cscc1[N+](=O)[O-] + chlorine, ClCl -> CC(Cl)c1cscc1[N+](=O)[O-] + hydrogen chloride, Cl", "type": "chlorination of a saturated carbon", "reaction_enthalpy_kcal_per_mol": -29.2, "delta_g_kcal_per_mol": -28.3}
{"reaction": "CCc1cscc1[N+](=O)[O-] + nitric acid, O[N+](=O)[O-] -> CCc1csc([N+](=O)[O-])c1[N+](=O)[O-] + water, O", "type": "nitration of the aromatic ring with nitric acid", "reaction_enthalpy_kcal_per_mol": -17.3, "delta_g_kcal_per_mol": -16.5}
{"reaction": "CCc1cscc1[N+](=O)[O-] + chlorine, ClCl -> CCc1c([N+](=O)[O-])csc1Cl + hydrogen chloride, Cl", "type": "chlorination of the aromatic ring", "reaction_enthalpy_kcal_per_mol": -25.2, "delta_g_kcal_per_mol": -24.9}